Computed electron affinities of radicals (isolated molecules, 298.15 K, ±0.02 eV):

radical: anion | electron affinity (eV)
- [C]#CCC(C(=O)NCF)C(F)(F)F: [C-]#CCC(C(=O)NCF)C(F)(F)F | 3.950
- C#CC[C](C(=O)NCF)C(F)(F)F: C#CC[C-](C(=O)NCF)C(F)(F)F | 2.853
- C#CCC(C(=O)[N]CF)C(F)(F)F: C#CCC(C(=O)[N-]CF)C(F)(F)F | 3.611
- [CH2]C(=O)Nc1ccnc(C(C)C)c1: [CH2-]C(=O)Nc1ccnc(C(C)C)c1 | 2.209
- CC(=O)[N]c1ccnc(C(C)C)c1: CC(=O)[N-]c1ccnc(C(C)C)c1 | 3.122
- [CH2]C(=O)c1c[nH]c2cc(CO)ccc12: [CH2-]C(=O)c1c[nH]c2cc(CO)ccc12 | 1.972
- CC(=O)C1=C[N]c2cc(CO)ccc21: CC(=O)c1c[n-]c2cc(CO)ccc12 | 3.218
- CC(=O)c1c[nH]c2cc(C[O])ccc12: CC(=O)c1c[nH]c2cc(C[O-])ccc12 | 2.305
- CCN([O])c1ncncn1: CCN([O-])c1ncncn1 | 1.921